A relaxed molecule: calculated positions (bohr); atoms in no particular order

atom,x (bohr),y (bohr),z (bohr)
H1,0.483,4.956,-4.549
N2,1.303,-2.422,-2.049
H3,2.133,-3.282,-3.529
C4,-1.237,-1.410,-1.802
H5,-2.739,-2.627,-2.525
C6,0.974,3.248,-3.512
H7,0.330,1.050,7.277
H8,-1.385,-1.721,6.439
O9,-3.734,2.819,-2.032
O10,-2.378,0.709,-6.013
H11,-2.228,-2.917,1.961
S12,-0.929,1.239,3.051
S13,-1.854,1.503,-3.470
O14,1.251,2.798,2.237
H15,1.538,3.672,-1.585
C16,1.687,-2.759,0.502
O17,3.360,-3.686,1.704
H18,1.856,-1.368,5.466
H19,2.401,2.183,-4.531
C20,-0.916,-1.579,1.108
C21,0.082,-0.403,5.849

Bonds of each atom but hydrogen, with their lengths:
N2: H3 1.902, C4 2.745, C16 2.602
C4: N2 2.745, H5 2.064, S13 3.413, C20 2.933
C6: H1 2.058, S13 3.323, H15 2.052, H19 2.052
O9: S13 2.708
O10: S13 2.715
S12: O14 2.801, C20 3.423, C21 3.398
S13: C4 3.413, C6 3.323, O9 2.708, O10 2.715
O14: S12 2.801
C16: N2 2.602, O17 2.259, C20 2.922
O17: C16 2.259
C20: C4 2.933, H11 2.059, S12 3.423, C16 2.922
C21: H7 2.052, H8 2.058, S12 3.398, H18 2.055

Double bonds: O9=S13, O10=S13, S12=O14, C16=O17

SMILES: C[S@@](=O)[C@@H]1C(=O)N[C@@H]1S(C)(=O)=O

Atoms in the order of the SMILES: C21, S12, O14, C20, C16, O17, N2, C4, S13, C6, O9, O10